# Geometry (calculated, gas phase, Å, at the energy minimum)

33
C14H18O
C 0.798 -1.331 2.101
C -1.797 -1.270 -0.199
C -0.700 -1.128 1.857
O -1.114 -2.008 0.806
H 1.329 -2.673 -0.191
C -1.097 0.284 1.413
H -0.357 1.034 1.690
H -2.879 -1.288 -0.016
C 2.252 0.371 0.945
C -2.031 1.498 -2.182
C -2.165 1.187 -0.717
H -0.511 2.627 -1.020
C 1.649 -0.886 0.946
H -1.597 -1.742 -1.160
H 2.165 1.002 1.821
H -2.165 3.393 -1.024
C 2.958 0.825 -0.164
H -2.051 0.564 1.863
H -1.267 0.966 -2.731
H 3.417 1.804 -0.147
H -2.925 1.721 -2.742
C -1.270 0.154 -0.100
H 3.625 0.368 -2.154
C 1.792 -1.696 -0.183
H 1.074 -0.781 3.003
H -1.231 -1.413 2.769
H 0.956 -2.392 2.300
C 3.078 0.019 -1.290
H -3.168 1.226 -0.309
H 2.598 -1.885 -2.160
C 2.499 -1.247 -1.292
H -0.290 0.198 -0.581
C -1.576 2.498 -1.154
SMILES: c1ccc(C[C@H]2C[C@H](C3CC3)CO2)cc1

33
C14H18O
H 0.535 -2.199 3.073
C -0.382 2.507 0.522
C -1.611 0.400 -0.062
H -2.792 0.060 -1.905
H 3.201 0.772 0.465
H 0.375 1.981 -2.299
H 0.283 0.302 -1.767
C 2.446 0.448 -0.252
O 0.884 1.930 0.797
H -0.104 -3.975 1.468
H -0.977 -0.202 0.577
H -0.261 3.549 0.199
C 0.782 -2.097 2.026
H -0.969 2.481 1.438
H -3.621 1.325 0.085
C -2.574 -0.353 -0.930
H 1.688 -1.726 -1.702
H -1.694 2.207 -1.185
C 1.455 -0.964 1.583
C 0.751 -2.958 -0.218
H 2.954 0.259 -1.200
H -2.571 -1.431 -0.880
C 0.422 -3.095 1.125
C -0.961 1.649 -0.598
C 1.472 1.605 -0.460
C -3.074 0.412 0.271
C 1.781 -0.810 0.234
C 0.300 1.336 -1.425
H 0.483 -3.731 -0.925
C 1.430 -1.824 -0.655
H -3.410 -0.153 1.127
H 1.716 -0.181 2.281
H 2.043 2.474 -0.810
SMILES: c1ccc(C[C@H]2C[C@@H](C3CC3)CO2)cc1

36
C17H18O
C 0.184 0.720 -0.299
C 0.251 -2.931 0.432
H 3.402 -1.864 0.152
H -1.396 -2.867 3.393
C 0.805 -0.137 -1.407
C 1.486 -1.674 2.061
H -0.149 0.063 0.507
C -0.966 1.592 -0.718
C 1.417 1.475 0.185
H 0.598 -1.534 4.007
H 1.626 2.330 -0.468
C 0.495 -1.924 3.003
H 2.955 -0.311 -1.681
H 0.115 2.644 -2.253
C -3.274 2.281 -0.447
C -0.744 -3.180 1.371
H -4.223 2.175 0.060
C -0.831 2.536 -1.739
H -1.778 4.069 -2.899
H 0.156 -3.334 -0.569
C 2.401 -1.829 -0.281
H -2.317 0.748 0.712
C -3.127 3.218 -1.462
H -3.959 3.846 -1.749
C 2.215 -0.436 -0.885
H 0.857 0.436 -2.332
H 1.331 1.830 1.211
H 2.351 -1.081 2.324
C 1.372 -2.168 0.759
H -1.606 -3.773 1.098
H 0.230 -1.042 -1.601
H 2.368 -2.561 -1.091
O 2.480 0.536 0.133
C -2.200 1.477 -0.080
C -0.626 -2.673 2.660
C -1.901 3.343 -2.107
SMILES: c1ccc(C[C@H]2C[C@H](c3ccccc3)CO2)cc1

36
C17H18O
C 1.703 -2.412 -1.374
C -1.972 1.548 -0.303
H -0.320 3.119 -2.823
H -3.097 -0.264 -0.539
H -2.615 -0.494 -2.947
H -3.082 1.074 1.464
C 2.668 -3.275 -0.860
H 2.106 1.603 1.381
C 1.133 1.189 1.124
O 0.139 1.977 1.760
C -0.925 2.374 -2.325
H -1.268 1.317 3.071
C 3.064 -3.148 0.465
H 3.105 -4.037 -1.489
C -2.202 1.655 1.178
C 0.926 -0.232 1.643
C -1.426 1.292 -3.043
H 0.387 -0.772 -0.981
H -1.026 -0.639 0.816
C -2.212 0.345 -2.396
H 2.813 -2.066 2.302
H 3.812 -3.813 0.874
H 1.363 -0.299 2.641
H -0.799 3.337 -0.409
C -2.482 0.476 -1.037
H -1.212 1.192 -4.098
C -1.199 2.502 -0.969
C -0.604 -0.283 1.755
C 1.530 -1.296 0.769
C 2.499 -2.163 1.270
C -1.016 1.170 2.018
H -0.936 -0.951 2.548
H 1.389 -2.503 -2.404
H -2.394 2.694 1.449
C 1.139 -1.433 -0.567
H 1.011 1.218 0.036
SMILES: c1ccc(C[C@H]2C[C@@H](c3ccccc3)CO2)cc1

13
C5H4O4
H -0.079 1.021 -3.507
C -0.428 -0.789 -0.919
O 0.955 1.110 -1.465
H 0.629 0.994 4.490
C 0.308 0.775 3.504
O -0.480 0.300 1.164
O -0.474 0.303 -2.997
H -0.157 -1.743 -1.364
C 0.112 0.322 -1.787
C -0.040 0.523 2.385
H -1.513 -0.712 -0.884
C 0.155 -0.712 0.461
O 1.013 -1.393 0.918
SMILES: C#COC(=O)CC(=O)O

19
C6H8O5
C 0.396 1.101 1.121
H 1.548 3.540 0.760
H 2.178 3.289 -0.892
C -1.568 -3.030 -0.596
H 0.489 -2.525 -0.498
O 1.790 0.771 -0.777
H -2.059 -1.393 -1.405
H 0.880 1.360 2.061
O -1.747 -4.197 -0.393
H 0.434 3.436 -0.598
C -0.413 -2.297 0.076
O -1.154 -0.100 -0.593
C 1.375 3.054 -0.201
C 1.259 1.566 -0.043
H -0.579 1.585 1.074
O 0.263 -0.313 1.127
H -0.267 -2.716 1.067
C -0.497 -0.801 0.146
O -2.330 -2.330 -1.437
SMILES: CC(=O)COC(=O)CC(=O)O